**Reaction enthalpies from bond strengths, computed (gas phase, 298.15 K, bond dissociation enthalpies in kcal/mol, ±0.5 kcal/mol)**

CC1(F)OCCO1 + hydrogen bromide (Br) → CC1(Br)OCCO1 + hydrogen fluoride (F): ΔH 2.7 kcal/mol
  broken: C-F in CC1(F)OCCO1 122.7, Br-H in hydrogen bromide (Br) 87.2
  formed: C-Br in CC1(Br)OCCO1 70.9, F-H in hydrogen fluoride (F) 136.3